Conformers of CO/C(CS)=N\CS, calculated (isolated molecules, atoms numbered as in the SMILES, hydrogens last, from a machine-learned potential, ±0.1 kcal/mol)

conformer  shape                                                                                    ΔE (kcal/mol)
1          C1-O2-C3-C4 12°; O2-C3-C4-S5 76°; C3-C4-S5-H14 54°; C3-N6-C7-S8 -80°; N6-C7-S8-H17 73°   0.00
2          C1-O2-C3-C4 14°; O2-C3-C4-S5 73°; C3-C4-S5-H14 58°; C3-N6-C7-S8 80°; N6-C7-S8-H17 67°    0.44
3          C1-O2-C3-C4 7°; O2-C3-C4-S5 77°; C3-C4-S5-H14 58°; C3-N6-C7-S8 79°; N6-C7-S8-H17 -74°    0.49
4          C1-O2-C3-C4 6°; O2-C3-C4-S5 77°; C3-C4-S5-H14 57°; C3-N6-C7-S8 -165°; N6-C7-S8-H17 -59°  1.87

17
CO/C(CS)=N\CS conformer 1, 0.00 kcal/mol
C -1.6991 1.1981 -0.2076
O -0.9389 -0.0077 -0.1734
C 0.4040 0.0467 -0.3557
C 1.1123 1.3654 -0.3279
S 1.2801 1.9792 1.3774
N 1.0956 -1.0114 -0.4708
C 0.3924 -2.2750 -0.4086
S -0.0003 -2.7884 1.2913
H -1.3809 1.8824 0.5763
H -1.6268 1.6769 -1.1834
H -2.7267 0.8982 -0.0343
H 0.5804 2.1445 -0.8691
H 2.0914 1.2276 -0.7718
H 1.8614 0.8693 1.8483
H -0.5279 -2.2676 -0.9906
H 1.0478 -3.0552 -0.7847
H -0.9648 -1.8830 1.4845

17
CO/C(CS)=N\CS conformer 2, 0.44 kcal/mol
C 0.8502 1.7405 0.9762
O 0.0925 0.5377 0.8810
C 0.0966 -0.1611 -0.2748
C 1.1176 0.1352 -1.3297
S 2.7708 -0.4695 -0.8703
N -0.7254 -1.1100 -0.4733
C -1.6895 -1.3771 0.5731
S -3.1015 -0.2312 0.5359
H 0.6989 2.0982 1.9887
H 0.4784 2.4864 0.2746
H 1.9095 1.5544 0.8105
H 1.2362 1.2025 -1.5046
H 0.7921 -0.3383 -2.2487
H 2.4018 -1.7476 -0.7317
H -2.0655 -2.3868 0.4499
H -1.2717 -1.2696 1.5742
H -3.5910 -0.6637 -0.6310

17
CO/C(CS)=N\CS conformer 3, 0.49 kcal/mol
C -1.9401 -0.2633 -0.6021
O -0.8375 -0.1991 0.2995
C 0.4056 0.0582 -0.1762
C 0.6010 0.4199 -1.6164
S 0.1282 2.1441 -1.9544
N 1.4188 0.0360 0.5877
C 1.1927 -0.2615 1.9866
S 0.9565 -2.0298 2.3372
H -2.8106 -0.4435 0.0193
H -2.0632 0.6744 -1.1398
H -1.8234 -1.0901 -1.3015
H 1.6476 0.2714 -1.8548
H -0.0045 -0.1863 -2.2866
H 0.9815 2.6792 -1.0741
H 2.0864 0.0065 2.5426
H 0.3435 0.2876 2.3908
H -0.2825 -2.1037 1.8421

17
CO/C(CS)=N\CS conformer 4, 1.87 kcal/mol
C 2.0863 0.7035 -0.7204
O 0.8910 0.7447 0.0552
C -0.1292 -0.0972 -0.2387
C 0.0439 -1.1641 -1.2759
S 1.0005 -2.5756 -0.6404
N -1.2312 -0.0303 0.3866
C -1.3389 0.9855 1.4148
S -2.7596 0.7051 2.4974
H 1.8908 0.9894 -1.7532
H 2.7479 1.4351 -0.2694
H 2.5479 -0.2807 -0.6801
H -0.9429 -1.4956 -1.5785
H 0.5852 -0.8139 -2.1519
H 0.1778 -2.8279 0.3839
H -0.4725 0.9944 2.0779
H -1.4144 1.9730 0.9614
H -3.6826 0.7546 1.5314